Calculated geometry and vibrations of CP(C)/C=C/OCCCO, C7H15O2P (gas phase, Å, at the energy minimum):

Frequencies (harmonic, cm-1): 32, 49, 88, 93, 115, 145, 201, 208, 238, 250, 268, 295, 346, 360, 379, 470, 482, 591, 693, 723, 798, 817, 833, 848, 889, 914, 927, 942, 968, 979, 985, 1067, 1120, 1147, 1194, 1234, 1244, 1267, 1304, 1315, 1329, 1364, 1382, 1399, 1425, 1455, 1466, 1468, 1472, 1477, 1482, 1515, 1526, 1655, 2988, 3016, 3023, 3025, 3044, 3068, 3098, 3101, 3110, 3111, 3129, 3129, 3150, 3196, 3816
Zero-point energy: 134.7 kcal/mol
Entropy at 298.15 K (vibrations below 60 cm^-1 counted as 60): 473.6 J/(mol K)
Rotational constants (GHz): 2.894, 0.371, 0.364

25
CP(C)/C=C/OCCCO C7H15O2P
H 3.2439 -0.2131 1.7975
C 2.4759 -0.9870 1.7717
H -1.1040 0.3865 0.4616
H 0.4233 -1.1993 1.1428
P -1.9576 1.3199 -1.7277
O 3.6775 -1.9073 -0.1544
H 2.2332 -1.2479 2.8043
H 3.7780 -2.6962 1.6894
H -3.4912 3.1317 -1.2200
O 1.5042 -0.0927 -0.2159
H -3.0699 -0.8285 -1.9555
H -3.6045 -0.0136 -0.4716
H 2.2196 -2.9385 0.9023
C -2.6313 2.6960 -0.7115
C 1.2152 -0.4445 1.1375
H -2.9419 2.3572 0.2783
H -4.2205 0.5061 -2.0514
H -1.8736 3.4700 -0.6008
C 0.4792 0.4099 -0.9421
C 3.0283 -2.2152 1.0640
H 0.8523 0.4404 1.6652
C -0.7822 0.6222 -0.5472
C -3.3449 0.1315 -1.5217
H 3.0877 -1.3308 -0.6474
H 0.8033 0.6432 -1.9474